## Electron affinities of radicals, computed (isolated molecules, 298.15 K, ±2 kJ/mol)

| radical | anion | electron affinity (kJ/mol) |
| --- | --- | --- |
| C[N]C(=O)CN=[N+]=[N-] | C[N-]C(=O)CN=[N+]=[N-] | 301 |
| CNC(=O)[CH]N=[N+]=[N-] | CNC(=O)[CH-]N=[N+]=[N-] | 155 |
| O=S(=O)([N]C1CCNC1)c1nncs1 | O=S(=O)([N-]C1CCNC1)c1nncs1 | 364 |
| [CH2]S(=O)C(=O)C=O | [CH2-]S(=O)C(=O)C=O | 253 |
| NC(C[S])CC(F)(F)F | NC(C[S-])CC(F)(F)F | 241 |
| [O]C(=O)C1CCC([N+](=O)[O-])CC1 | O=C([O-])C1CCC([N+](=O)[O-])CC1 | 369 |
| O=C(O)[C]1CCC([N+](=O)[O-])CC1 | O=C(O)[C-]1CCC([N+](=O)[O-])CC1 | 199 |
| [C]#CCC=NCC | [C-]#CCC=NCC | 296 |
| CC(C)([O])CCc1ccccc1 | CC(C)([O-])CCc1ccccc1 | 211 |